## Enthalpies of homolysis, computed (isolated molecules, 298.15 K, ±0.5 kcal/mol)

### CC(C)c1cc(O)cc(C(N)=O)c1

bond	radicals formed	enthalpy of homolysis (kcal/mol)
C-C	methyl radical, [CH3] + C[CH]c1cc(O)cc(C(N)=O)c1	77.0
C-C	isopropyl radical, C[CH]C + NC(=O)c1c[c]cc(O)c1	101.3
C-O	CC(C)c1c[c]cc(C(N)=O)c1 + hydroxyl radical, [OH]	111.9
C-C	CC(C)c1c[c]cc(O)c1 + N[C]=O	101.0
C-N	CC(C)c1cc(O)cc([C]=O)c1 + amino radical, [NH2]	98.3
C-H	[CH2]C(C)c1cc(O)cc(C(N)=O)c1 + hydrogen atom, [H]	101.5
C-H	C[C](C)c1cc(O)cc(C(N)=O)c1 + hydrogen atom, [H]	87.1
C-H	CC(C)c1[c]c(O)cc(C(N)=O)c1 + hydrogen atom, [H]	113.4
O-H	CC(C)c1cc([O])cc(C(N)=O)c1 + hydrogen atom, [H]	87.9
C-H	CC(C)c1cc(O)[c]c(C(N)=O)c1 + hydrogen atom, [H]	112.9
N-H	CC(C)c1cc(O)cc(C([NH])=O)c1 + hydrogen atom, [H]	110.5
C-H	CC(C)c1[c]c(C(N)=O)cc(O)c1 + hydrogen atom, [H]	111.3

### CCC1COC(N(C)C)C1

bond	radicals formed	enthalpy of homolysis (kcal/mol)
C-C	methyl radical, [CH3] + [CH2]C1COC(N(C)C)C1	89.2
C-C	ethyl radical, [CH2]C + CN(C)C1C[CH]CO1	87.1
C-N	CCC1C[CH]OC1 + C[N]C	79.6
C-N	CCC1COC([N]C)C1 + methyl radical, [CH3]	79.9
C-H	[CH2]CC1COC(N(C)C)C1 + hydrogen atom, [H]	101.8
C-H	C[CH]C1COC(N(C)C)C1 + hydrogen atom, [H]	98.7
C-H	CC[C]1COC(N(C)C)C1 + hydrogen atom, [H]	96.6
C-H	CCC1[CH]OC(N(C)C)C1 + hydrogen atom, [H]	93.5
C-H	CCC1CO[C](N(C)C)C1 + hydrogen atom, [H]	92.4
C-H	[CH2]N(C)C1CC(CC)CO1 + hydrogen atom, [H]	93.8
C-H	CCC1[CH]C(N(C)C)OC1 + hydrogen atom, [H]	98.5

### CCC(=O)N(C)CBr

bond	radicals formed	enthalpy of homolysis (kcal/mol)
C-C	methyl radical, [CH3] + [CH2]C(=O)N(C)CBr	87.1
C-C	ethyl radical, [CH2]C + CN([C]=O)CBr	87.3
C-N	CC[C]=O + C[N]CBr	92.4
C-N	CCC(=O)[N]CBr + methyl radical, [CH3]	91.3
C-N	CCC(=O)[N]C + [CH2]Br	91.7
C-Br	[CH2]N(C)C(=O)CC + bromine atom, [Br]	64.8
C-H	[CH2]CC(=O)N(C)CBr + hydrogen atom, [H]	102.0
C-H	C[CH]C(=O)N(C)CBr + hydrogen atom, [H]	94.2
C-H	[CH2]N(CBr)C(=O)CC + hydrogen atom, [H]	95.7
C-H	CCC(=O)N(C)[CH]Br + hydrogen atom, [H]	96.6